# Conformers, computed (gas phase, atoms numbered as in the SMILES, hydrogens last, from a machine-learned potential, ±0.4 kJ/mol)

## COCC(=O)/C=C/O

| conformer | shape | relative energy (kJ/mol) |
| --- | --- | --- |
| 1 | C1-O2-C3-C4 -180°; O2-C3-C4-O5 180°; C3-C4-C6-C7 180°; C6-C7-O8-H16 0° | 0.00 |
| 2 | C1-O2-C3-C4 -73°; O2-C3-C4-O5 153°; C3-C4-C6-C7 179°; C6-C7-O8-H16 -1° | 0.67 |
| 3 | C1-O2-C3-C4 68°; O2-C3-C4-O5 -137°; C3-C4-C6-C7 3°; C6-C7-O8-H16 0° | 1.79 |
| 4 | C1-O2-C3-C4 -73°; O2-C3-C4-O5 154°; C3-C4-C6-C7 179°; C6-C7-O8-H16 179° | 4.42 |
| 5 | C1-O2-C3-C4 -180°; O2-C3-C4-O5 177°; C3-C4-C6-C7 -180°; C6-C7-O8-H16 -180° | 4.51 |

## COCC(=O)/C=C\O

| conformer | shape | relative energy (kJ/mol) |
| --- | --- | --- |
| 1 | C1-O2-C3-C4 -180°; O2-C3-C4-O5 -180°; C3-C4-C6-C7 180°; C6-C7-O8-H16 0°; hydrogen bond O8-H···O5 1.68 Å | 0.00 |
| 2 | C1-O2-C3-C4 76°; O2-C3-C4-O5 -160°; C3-C4-C6-C7 178°; C6-C7-O8-H16 -1°; hydrogen bond O8-H···O5 1.68 Å | 0.67 |
| 3 | C1-O2-C3-C4 -75°; O2-C3-C4-O5 1°; C3-C4-C6-C7 179°; C6-C7-O8-H16 0°; hydrogen bond O8-H···O5 1.70 Å | 5.46 |
| 4 | C1-O2-C3-C4 180°; O2-C3-C4-O5 0°; C3-C4-C6-C7 180°; C6-C7-O8-H16 0°; hydrogen bond O8-H···O5 1.70 Å | 11.33 |
| 5 | C1-O2-C3-C4 -66°; O2-C3-C4-O5 136°; C3-C4-C6-C7 2°; C6-C7-O8-H16 12°; hydrogen bond O8-H···O2 1.66 Å | 20.18 |

## Cc1cccc(NO)c1

| conformer | shape | relative energy (kJ/mol) |
| --- | --- | --- |
| 1 | C5-C6-N7-O8 -159°; C6-N7-O8-H17 -122° | 0.00 |
| 2 | C5-C6-N7-O8 -28°; C6-N7-O8-H17 122° | 0.14 |
| 3 | C5-C6-N7-O8 28°; C6-N7-O8-H17 51° | 9.72 |

## O=C(O)[C@@H]1C=C1C1CCC1

| conformer | shape | relative energy (kJ/mol) |
| --- | --- | --- |
| 1 | O1-C2-O3-H11 0°; O1-C2-C4-C5 29°; C5-C6-C7-C8 -3° | 0.00 |
| 2 | O1-C2-O3-H11 0°; O1-C2-C4-C5 30°; C5-C6-C7-C8 7° | 2.18 |
| 3 | O1-C2-O3-H11 0°; O1-C2-C4-C5 28°; C5-C6-C7-C8 110° | 4.60 |
| 4 | O1-C2-O3-H11 179°; O1-C2-C4-C5 -155°; C5-C6-C7-C8 -1° | 15.81 |

## CCC(=O)NCC#N

| conformer | shape | relative energy (kJ/mol) |
| --- | --- | --- |
| 1 | C1-C2-C3-O4 30°; C2-C3-N5-C6 -171°; C3-N5-C6-C7 104° | 0.00 |
| 2 | C1-C2-C3-O4 0°; C2-C3-N5-C6 -173°; C3-N5-C6-C7 92° | 0.24 |
| 3 | C1-C2-C3-O4 -31°; C2-C3-N5-C6 -179°; C3-N5-C6-C7 108° | 0.33 |
| 4 | C1-C2-C3-O4 0°; C2-C3-N5-C6 -176°; C3-N5-C6-C7 -173° | 1.78 |
| 5 | C1-C2-C3-O4 -2°; C2-C3-N5-C6 15°; C3-N5-C6-C7 73° | 12.01 |

## C#C/C=C\C(=O)OCC#C

| conformer | shape | relative energy (kJ/mol) |
| --- | --- | --- |
| 1 | C3-C4-C5-O6 0°; C4-C5-O7-C8 -180°; C5-O7-C8-C9 -180° | 0.00 |
| 2 | C3-C4-C5-O6 1°; C4-C5-O7-C8 -178°; C5-O7-C8-C9 81° | 0.90 |
| 3 | C3-C4-C5-O6 -180°; C4-C5-O7-C8 -180°; C5-O7-C8-C9 179° | 2.27 |
| 4 | C3-C4-C5-O6 -172°; C4-C5-O7-C8 -178°; C5-O7-C8-C9 82° | 3.40 |